Distorted molecules, calculated positions (Å) and forces (eV/Å, ±0.009). Atoms in the order of the SMILES, hydrogens last

**C/C(=C/C(C)(C)C)Oc1ccccc1**

Energy above the relaxed shape: 0.409 eV

C1: at (-1.504, -1.688, 1.455); force (-0.569, 0.629, -0.389)
C2: at (-0.567, -0.558, 1.098); force (0.617, -1.324, 0.883)
C3: at (0.606, -0.306, 1.727); force (-0.568, -0.527, -0.582)
C4: at (1.568, 0.830, 1.388); force (-0.552, -0.150, 1.188)
C5: at (2.785, 0.642, 2.312); force (-0.497, 0.160, -0.825)
C6: at (0.902, 2.184, 1.697); force (-0.311, -1.451, 1.547)
C7: at (1.982, 0.801, -0.058); force (2.020, -0.002, 0.165)
O8: at (-1.066, 0.277, 0.152); force (-0.328, 1.340, -0.573)
C9: at (-1.339, -0.149, -1.121); force (1.448, -1.988, -0.176)
C10: at (-2.284, 0.512, -1.857); force (-0.183, 0.130, -0.798)
C11: at (-2.518, 0.113, -3.193); force (-0.044, -0.272, 1.071)
C12: at (-1.875, -1.007, -3.721); force (-0.746, 1.289, 0.703)
C13: at (-0.960, -1.688, -2.946); force (0.549, 0.143, -0.258)
C14: at (-0.617, -1.261, -1.697); force (-0.658, 1.403, 2.157)
H15: at (-1.084, -2.350, 2.174); force (0.450, -0.410, 0.613)
H16: at (-2.430, -1.266, 1.874); force (0.245, -0.071, -0.086)
H17: at (-1.812, -2.292, 0.596); force (0.196, 0.229, -0.057)
H18: at (0.907, -1.049, 2.495); force (-0.289, 0.703, -0.477)
H19: at (3.284, -0.291, 2.105); force (0.177, -0.352, -0.022)
H20: at (2.497, 0.680, 3.341); force (-0.318, -0.144, 0.666)
H21: at (3.475, 1.443, 2.166); force (0.649, 0.578, -0.228)
H22: at (0.599, 2.207, 2.768); force (-0.002, -0.022, -0.686)
H23: at (0.047, 2.308, 1.077); force (-0.731, 0.225, -0.403)
H24: at (1.570, 2.983, 1.564); force (1.007, 1.070, -0.392)
H25: at (2.726, 1.607, -0.216); force (-0.365, -0.287, -0.057)
H26: at (1.199, 0.926, -0.758); force (-0.915, 0.143, -0.526)
H27: at (2.507, -0.135, -0.278); force (-0.139, 0.045, -0.065)
H28: at (-2.818, 1.329, -1.398); force (-0.078, 0.094, -0.082)
H29: at (-3.295, 0.633, -3.726); force (0.046, 0.041, -0.320)
H30: at (-2.129, -1.296, -4.701); force (-0.054, -0.497, -0.971)
H31: at (-0.407, -2.492, -3.349); force (0.304, -0.875, -0.470)
H32: at (0.136, -1.747, -1.059); force (-0.362, 0.150, -0.550)

**CSc1nccc(F)n1**

Energy above the relaxed shape: 9.672 eV

C1: at (1.604, -1.090, 1.875); force (-1.333, 2.629, -4.435)
S2: at (-0.037, -1.791, 1.507); force (1.356, 2.346, -2.215)
C3: at (-0.335, -0.517, 0.024); force (2.597, -6.292, 6.809)
N4: at (-1.404, -0.811, -0.383); force (-8.287, 0.412, -3.327)
C5: at (-1.994, 0.357, -1.104); force (-21.887, -28.719, 11.047)
C6: at (-1.358, 1.063, -1.566); force (22.888, 29.981, -17.067)
C7: at (0.189, 1.321, -0.936); force (-5.398, -0.037, -1.633)
F8: at (0.819, 2.452, -1.088); force (0.121, -0.382, -0.129)
N9: at (0.376, 0.503, -0.023); force (6.199, 4.809, 0.686)
H10: at (1.632, -0.197, 2.407); force (-0.534, 1.648, 0.751)
H11: at (1.871, -1.791, 2.446); force (2.975, -5.285, 4.836)
H12: at (2.356, -1.018, 1.066); force (-0.928, -0.209, 0.001)
H13: at (-2.912, -0.177, -1.689); force (1.201, 2.231, 1.964)
H14: at (-1.691, 2.021, -2.452); force (1.031, -3.130, 2.713)